Bonds broken and formed (computed, gas phase, 298.15 K, bond dissociation enthalpies in kJ/mol, ±1.8 kJ/mol)

N#CC(N)CN + hydrogen ([H][H]) -> N#CCCN + ammonia (N): ΔH -70.9 kJ/mol
  broken: C-N in N#CC(N)CN 333.0, H-H in hydrogen ([H][H]) 435.4
  formed: C-H in N#CCCN 390.7, N-H in ammonia (N) 448.6